Geometry, calculated (gas phase, Å, at the energy minimum)

20
C7H9F3O
H -1.126 -1.644 -0.168
H 2.167 0.270 1.861
H 1.641 -1.340 2.352
H 2.480 -1.119 0.818
C 0.421 -0.459 0.794
C -1.640 1.801 -0.513
C 1.754 -0.672 1.499
C -0.885 0.434 -2.330
C -0.161 -1.782 0.319
F -2.603 2.126 -1.383
F -2.245 1.264 0.559
F -1.077 2.940 -0.085
H 1.325 0.064 -1.083
C 0.624 0.511 -0.375
H 0.515 -2.262 -0.393
H -0.302 -2.464 1.156
H -0.277 -0.004 1.500
O -1.064 0.017 -3.395
C -0.637 0.890 -1.118
H 1.090 1.431 -0.015

Structure: CC(C)CC(=C=O)C(F)(F)F

19
C6H9NO3
H -0.900 -1.363 -1.133
C -0.386 -1.936 1.700
N -1.542 0.021 2.090
C 0.581 0.147 0.680
C -0.415 -0.622 1.489
H 0.772 -1.274 -1.699
H 0.781 1.758 -2.365
C -0.152 -0.705 -1.576
C 0.092 0.530 -0.721
H 1.491 -0.451 0.594
H -0.504 -0.425 -2.568
O -0.296 -3.075 1.846
H 1.277 2.348 -0.778
H 0.837 1.044 1.245
O -1.646 1.229 1.949
O -2.329 -0.692 2.714
C 1.114 1.451 -1.374
H -0.847 1.076 -0.606
H 2.072 0.940 -1.487

Structure: CC(C)CC(=C=O)[N+](=O)[O-]

24
C10H12O2
C -3.399 -0.355 -1.657
H 0.687 0.416 2.135
H 2.445 2.057 0.157
H 3.070 0.999 1.424
C 2.722 1.028 0.389
C 1.956 -1.357 0.492
H 3.559 0.750 -0.251
C -1.286 -1.154 1.741
C -2.688 0.650 -2.215
H -2.924 1.165 -3.129
C 0.384 0.518 1.090
H -4.302 -0.868 -1.931
H 2.776 -1.669 -0.153
H 1.126 -2.047 0.341
H -0.787 1.610 -1.467
C -0.899 -0.248 0.861
C 1.547 0.078 0.196
H 0.176 1.579 0.929
H 1.217 0.137 -0.845
O -1.598 -1.941 2.537
H 2.290 -1.451 1.528
O -2.808 -0.772 -0.498
C -1.697 -0.006 -0.324
C -1.569 0.883 -1.347

Structure: CC(C)CC(=C=O)c1ccco1

24
C10H12OS
C 1.605 -1.282 -1.342
C 0.515 -0.641 -0.965
O 2.563 -1.858 -1.667
C 1.232 1.675 -1.795
C -0.532 -0.683 1.355
C -1.695 -1.279 2.137
H -0.214 -2.374 0.062
C 0.641 2.878 -2.266
C 0.781 -0.875 2.100
C -0.722 2.832 -2.256
C 0.306 0.724 -1.448
H 1.619 -0.452 1.547
H -2.644 -1.109 1.628
H -1.461 -1.280 -0.501
H 2.297 1.517 -1.698
H -1.762 -0.841 3.132
H -1.418 3.606 -2.527
H -1.564 -2.356 2.255
H 1.204 3.744 -2.578
H 0.747 -0.398 3.079
H 0.978 -1.939 2.253
C -0.470 -1.316 -0.037
H -0.709 0.389 1.228
S -1.297 1.317 -1.698

Structure: CC(C)CC(=C=O)c1cccs1

17
C6H9ClO
C 0.904 0.743 1.682
H 1.951 1.035 1.744
H 0.672 0.127 2.552
H -1.480 0.458 0.321
C 0.982 0.845 -0.826
C -2.041 -0.953 -1.771
H -1.092 -0.974 1.266
H 0.387 1.761 -0.839
H 0.299 1.650 1.741
H 2.033 1.130 -0.801
Cl -0.439 -2.850 -0.992
C -1.195 -1.296 -0.824
O -2.796 -0.638 -2.599
C 0.624 -0.004 0.385
C -0.845 -0.433 0.349
H 0.799 0.310 -1.757
H 1.234 -0.911 0.368

Structure: CC(C)CC(Cl)=C=O

10
C3H5NO
H -0.894 -0.692 -1.590
H -0.951 1.068 -1.440
H 0.565 0.260 -1.852
H 1.688 -0.799 1.001
C -0.342 0.185 -1.253
C 0.001 0.054 0.199
O -0.761 1.699 1.902
H 0.313 -1.643 1.311
C -0.407 0.936 1.091
N 0.789 -1.069 0.631

Structure: CC(N)=C=O